**Electron affinities of radicals (calculated, gas phase, 298.15 K, machine-learned potential, ±3 kJ/mol)**

radical	anion	electron affinity (kJ/mol)
CP(C)[CH]C(=O)Nc1ccncc1S(C)(=O)=O	CP(C)[CH-]C(=O)Nc1ccncc1S(C)(=O)=O	254.3
CP(C)CC(=O)[N]c1ccncc1S(C)(=O)=O	CP(C)CC(=O)[N-]c1ccncc1S(C)(=O)=O	381.1
[CH2]S(=O)(=O)c1cnccc1NC(=O)CP(C)C	[CH2-]S(=O)(=O)c1cnccc1NC(=O)CP(C)C	288.3